Computed effects of one substituent (gas phase, 298.15 K, from a machine-learned potential, ±0.5 kcal/mol)

Bond dissociation enthalpy:

substituent	molecule	product	bond dissociation enthalpy (kcal/mol)
benzyl	NC(S)CCc1ccccc1	[NH]C(S)CCc1ccccc1 + [H]	99.5
4-fluorophenyl	NC(S)Cc1ccc(F)cc1	[NH]C(S)Cc1ccc(F)cc1 + [H]	99.6
H	CC(N)S	CC([NH])S + [H]	100.0
carboxy	NC(S)CC(=O)O	[NH]C(S)CC(=O)O + [H]	100.7
2-thienyl	NC(S)Cc1cccs1	[NH]C(S)Cc1cccs1 + [H]	100.7
ethynyl	C#CCC(N)S	C#CCC([NH])S + [H]	101.6

substituent	molecule	product	bond dissociation enthalpy (kcal/mol)
ethyl	CCCNc1cccc(OC)c1	CCC[N]c1cccc(OC)c1 + [H]	87.4
methylsulfonyl	COc1cccc(NCS(C)(=O)=O)c1	COc1cccc([N]CS(C)(=O)=O)c1 + [H]	88.0
H	CNc1cccc(OC)c1	C[N]c1cccc(OC)c1 + [H]	88.2
cyclopropyl	COc1cccc(NCC2CC2)c1	COc1cccc([N]CC2CC2)c1 + [H]	88.4
ethynyl	C#CCNc1cccc(OC)c1	C#CC[N]c1cccc(OC)c1 + [H]	88.4
methoxy	COCNc1cccc(OC)c1	COC[N]c1cccc(OC)c1 + [H]	90.0
bromo	COc1cccc(NCBr)c1	COc1cccc([N]CBr)c1 + [H]	90.9
acetoxy	COc1cccc(NCOC(C)=O)c1	COc1cccc([N]COC(C)=O)c1 + [H]	92.2

Deprotonation enthalpy:

substituent	molecule	product	deprotonation enthalpy (kcal/mol)
acetyl	CC(=O)C(Nc1ccncc1)C(=O)O	CC(=O)[C-](Nc1ccncc1)C(=O)O	320.3
2-furyl	O=C(O)C(Nc1ccncc1)c1ccco1	O=C(O)[C-](Nc1ccncc1)c1ccco1	338.9
H	O=C(O)CNc1ccncc1	O=C(O)[CH-]Nc1ccncc1	352.4
allyl	C=CCC(Nc1ccncc1)C(=O)O	C=CC[C-](Nc1ccncc1)C(=O)O	353.0
methyl	CC(Nc1ccncc1)C(=O)O	C[C-](Nc1ccncc1)C(=O)O	354.9
methoxy	COC(Nc1ccncc1)C(=O)O	CO[C-](Nc1ccncc1)C(=O)O	356.7